Calculated electron affinities of radicals (gas phase, 298.15 K, from a machine-learned potential, ±0.02 eV)

radical                       anion                          electron affinity (eV)
C=CC(C[NH])OCC=Cc1ccc(Cl)cc1  C=CC(C[NH-])OCC=Cc1ccc(Cl)cc1  1.323
C=CC(CCl)OCC=C[CH]C#N         C=CC(CCl)OCC=C[CH-]C#N         1.965
C=CC(CF)OCC=C[CH]C(=O)O       C=CC(CF)OCC=C[CH-]C(=O)O       2.092
C=CC(CC[O])OCC=CF             C=CC(CC[O-])OCC=CF             2.346
C=CC(CF)OCC=C[S]              C=CC(CF)OCC=C[S-]              2.608
C=CC(CF)OCC=CCC([O])=O        C=CC(CF)OCC=CCC(=O)[O-]        3.763